Bonds broken and formed (computed, gas phase, 298.15 K, bond dissociation enthalpies in kJ/mol, ±2 kJ/mol):

OB(O)C=C(O)CB(O)O + S → OB(O)C=C(O)S + CB(O)O
Broken: C-C in OB(O)C=C(O)CB(O)O 418.6, S-H in S 380.5
Formed: C-S in OB(O)C=C(O)S 362.3, C-H in CB(O)O 413.2
ΔH = 799.1 - 775.5 = 23.6 kJ/mol

OB(O)C=C(O)Cc1ccc(F)cc1 + S → OB(O)C=C(O)S + Cc1ccc(F)cc1
Broken: C-C in OB(O)C=C(O)Cc1ccc(F)cc1 376.1, S-H in S 380.5
Formed: C-S in OB(O)C=C(O)S 362.3, C-H in Cc1ccc(F)cc1 375.1
ΔH = 756.6 - 737.4 = 19.2 kJ/mol

OC(=CC(F)(F)F)C[SiH3] + S → [SiH3]CS + OC=CC(F)(F)F
Broken: C-C in OC(=CC(F)(F)F)C[SiH3] 428.3, S-H in S 380.5
Formed: C-S in [SiH3]CS 301.3, C-H in OC=CC(F)(F)F 464.6
ΔH = 808.8 - 765.9 = 42.9 kJ/mol

OC(=CC1CCC1)CS + ClCl → OC(Cl)=CC1CCC1 + SCCl
Broken: C-C in OC(=CC1CCC1)CS 405.1, Cl-Cl in ClCl 242.0
Formed: C-Cl in OC(Cl)=CC1CCC1 394.8, C-Cl in SCCl 318.0
ΔH = 647.1 - 712.8 = -65.7 kJ/mol